**Calculated bonds broken and formed (gas phase, 298.15 K, bond dissociation enthalpies in kJ/mol, ±2 kJ/mol)**

COC(=O)N1CCC(CO)CC1 + N (ammonia) → CON + O=CN1CCC(CO)CC1; broken O-C in COC(=O)N1CCC(CO)CC1 408, N-H in N (ammonia) 449; formed O-N in CON 231, C-H in O=CN1CCC(CO)CC1 394; ΔH 857 - 625 = 232 kJ/mol

COC(=O)N1CCC(NC(C)=O)CC1 + C (methane) → CC (ethane) + COC(=O)N1CCC(NC=O)CC1; broken C-C in COC(=O)N1CCC(NC(C)=O)CC1 368, C-H in C (methane) 438; formed C-C in CC (ethane) 377, C-H in COC(=O)N1CCC(NC=O)CC1 394; ΔH 806 - 771 = 35 kJ/mol